Reaction enthalpies from bond strengths, computed (gas phase, 298.15 K, bond dissociation enthalpies in kJ/mol, ±2 kJ/mol)

N#Cc1cncc(C(=O)O)c1 + [H][H] -> O=CO + N#Cc1cccnc1: ΔH -9.5 kJ/mol
  broken: C-C in N#Cc1cncc(C(=O)O)c1 443.2, H-H in [H][H] 435.4
  formed: C-H in O=CO 411.6, C-H in N#Cc1cccnc1 476.5

NC(=O)c1cncc(-c2ccccc2)c1 + [H][H] -> NC=O + c1ccc(-c2cccnc2)cc1: ΔH -8.8 kJ/mol
  broken: C-C in NC(=O)c1cncc(-c2ccccc2)c1 421.3, H-H in [H][H] 435.4
  formed: C-H in NC=O 392.6, C-H in c1ccc(-c2cccnc2)cc1 472.9